## Enthalpies of homolysis (computed, isolated molecules, 298.15 K, machine-learned potential, ±0.5 kcal/mol)

### [SiH3]CC=Cc1cccs1

bond: radicals formed; enthalpy of homolysis (kcal/mol)
- C-C: [CH]=CC[SiH3] + [c]1cccs1; 123.0
- C-H: [SiH3]CC=Cc1cc[c]s1 + [H]; 117.6
- C-H: [SiH3]CC=Cc1c[c]cs1 + [H]; 115.4
- C-H: [SiH3]CC=Cc1[c]ccs1 + [H]; 115.0
- C-H: [SiH3]C[C]=Cc1cccs1 + [H]; 107.5
- C-H: [SiH3]CC=[C]c1cccs1 + [H]; 102.7
- C-C: [CH2][SiH3] + [CH]=Cc1cccs1; 100.0
- Si-H: [SiH2]CC=Cc1cccs1 + [H]; 92.7
- C-H: [SiH3][CH]C=Cc1cccs1 + [H]; 80.4
- C-Si: [SiH3] + [CH2]C=Cc1cccs1; 66.4

### COc1ccc(C=CCl)cc1

- C-C: COc1cc[c]cc1 + [CH]=CCl; 118.1
- C-H: COc1[c]cc(C=CCl)cc1 + [H]; 112.8
- C-H: COc1c[c]c(C=CCl)cc1 + [H]; 111.9
- C-H: COc1ccc(C=[C]Cl)cc1 + [H]; 108.5
- C-H: COc1ccc([C]=CCl)cc1 + [H]; 103.2
- C-O: C[O] + ClC=Cc1cc[c]cc1; 102.4
- C-H: [CH2]Oc1ccc(C=CCl)cc1 + [H]; 97.8
- C-Cl: [CH]=Cc1ccc(OC)cc1 + [Cl]; 94.6
- C-O: [CH3] + [O]c1ccc(C=CCl)cc1; 61.9

### OB(O)C=CCl

- B-O: [OH] + O[B]C=CCl; 148.7
- C-B: O[B]O + [CH]=CCl; 118.8
- O-H: [O]B(O)C=CCl + [H]; 116.4
- C-H: OB(O)[C]=CCl + [H]; 107.3
- C-H: OB(O)C=[C]Cl + [H]; 107.2
- C-Cl: [CH]=CB(O)O + [Cl]; 94.6